Reaction enthalpies from bond strengths (computed, gas phase, 298.15 K, bond dissociation enthalpies in kcal/mol, from a machine-learned potential, ±0.7 kcal/mol):

CC(C)(C)CC(=O)Nc1cccc(N)c1 + N (ammonia) -> Nc1cccc(N)c1 + CC(C)(C)CC(N)=O: ΔH 2.2 kcal/mol
  broken: C-N in CC(C)(C)CC(=O)Nc1cccc(N)c1 110.7, N-H in N (ammonia) 107.2
  formed: C-N in Nc1cccc(N)c1 104.0, N-H in CC(C)(C)CC(N)=O 111.7

CC(C)(C)CC(=O)Nc1cccc(S(C)(=O)=O)c1 + C (methane) -> CCC(C)(C)C + CS(=O)(=O)c1cccc(NC=O)c1: ΔH 9.7 kcal/mol
  broken: C-C in CC(C)(C)CC(=O)Nc1cccc(S(C)(=O)=O)c1 88.6, C-H in C (methane) 104.7
  formed: C-C in CCC(C)(C)C 89.2, C-H in CS(=O)(=O)c1cccc(NC=O)c1 94.4

CC(C)(C)CC(=O)Nc1cccc([N+](=O)[O-])c1 + ClCl (chlorine) -> Cl (hydrogen chloride) + CC(C)(CCl)CC(=O)Nc1cccc([N+](=O)[O-])c1: ΔH -30.9 kcal/mol
  broken: H-C in CC(C)(C)CC(=O)Nc1cccc([N+](=O)[O-])c1 102.6, Cl-Cl in ClCl (chlorine) 57.8
  formed: H-Cl in Cl (hydrogen chloride) 103.0, C-Cl in CC(C)(CCl)CC(=O)Nc1cccc([N+](=O)[O-])c1 88.3

CC(C)(C)c1cccc(NC(=O)CC#N)c1 + OO (hydrogen peroxide) -> CC(C)(C)c1cccc(NC(=O)CO)c1 + N#CO: ΔH -43.1 kcal/mol
  broken: C-C in CC(C)(C)c1cccc(NC(=O)CC#N)c1 115.8, O-O in OO (hydrogen peroxide) 50.1
  formed: C-O in CC(C)(C)c1cccc(NC(=O)CO)c1 91.4, C-O in N#CO 117.6